Distorted molecules, calculated forces (kcal/mol/Å, ±0.2) and positions (Å). Atoms in the order of the SMILES, hydrogens last

# C[S@](=O)C[C@@](N)(O)CCl

Energy above the relaxed shape: 182.0 kcal/mol

atom Fx Fy Fz x y z
C1 61.5 -204.4 410.2 -1.762 -0.187 -1.948
S2 -59.7 137.1 -219.1 -1.452 1.035 -0.598
O3 -33.2 -10.1 37.9 -0.249 1.816 -1.273
C4 122.3 -104.6 10.2 -0.894 0.195 0.585
C5 99.0 -127.4 111.7 0.631 0.331 0.590
N6 -276.4 102.2 -128.2 1.284 -0.372 -0.451
O7 -62.0 92.8 -105.1 1.230 1.484 1.040
C8 -120.4 -6.9 35.2 1.202 -0.552 1.914
Cl9 9.9 33.8 5.1 0.591 -2.361 1.814
H10 44.2 62.4 -51.8 -2.613 -1.021 -1.345
H11 -51.8 68.8 -307.5 -1.864 -0.087 -2.810
H12 -55.8 72.7 -0.9 -0.786 -1.128 -1.880
H13 8.8 -34.0 -6.4 -1.278 -0.790 0.522
H14 -46.6 56.1 117.2 -1.160 0.451 1.478
H15 26.3 -61.4 79.9 1.012 0.310 -1.433
H16 221.6 -28.7 12.4 2.140 -0.525 -0.515
H17 37.0 -30.4 71.4 0.865 2.093 0.149
H18 47.6 3.5 -2.1 2.227 -0.655 1.883
H19 27.8 -21.6 -70.0 0.782 -0.149 3.001

# O=C[C@@H]1C=C[C@H](O)C=C1

Energy above the relaxed shape: 5.1 kcal/mol

atom Fx Fy Fz x y z
O1 27.1 -17.7 42.1 1.717 -0.427 2.905
C2 -13.9 9.0 -48.0 1.030 -0.029 2.037
C3 15.0 12.6 31.6 0.784 -0.802 0.714
C4 49.0 12.8 -10.1 1.313 0.029 -0.380
C5 -38.0 1.1 -17.7 0.580 0.560 -1.343
C6 23.0 22.1 -9.3 -0.935 0.328 -1.414
O7 0.7 -9.4 -2.0 -1.617 1.600 -1.439
C8 -34.5 -10.8 2.2 -1.427 -0.535 -0.319
C9 -31.0 -6.5 -17.6 -0.653 -1.044 0.648
H10 -8.1 7.4 1.1 0.571 0.965 2.066
H11 1.2 -9.7 -3.0 1.370 -1.701 0.850
H12 -27.2 -8.1 4.6 2.417 0.243 -0.393
H13 2.0 -4.9 10.2 0.973 1.176 -2.156
H14 0.3 -4.7 0.0 -1.191 -0.082 -2.389
H15 1.1 2.9 5.5 -1.440 2.029 -0.603
H16 30.0 5.5 5.9 -2.531 -0.756 -0.366
H17 3.4 -1.5 4.4 -1.124 -1.671 1.390

# CSC[C@H](CN)C(F)F

Energy above the relaxed shape: 44.6 kcal/mol

atom Fx Fy Fz x y z
C1 10.1 -130.4 -6.4 -0.590 -2.679 -1.559
S2 12.9 80.3 -7.3 -0.314 -1.041 -1.694
C3 87.4 -45.1 -5.6 -0.598 -0.538 0.039
C4 65.7 65.1 50.6 -0.510 0.889 0.249
C5 -6.3 -12.5 106.6 0.800 1.552 -0.288
N6 38.3 56.9 -16.8 1.930 0.766 0.291
C7 63.1 -168.3 -64.0 -0.611 1.280 1.782
F8 -63.8 -51.3 33.9 -1.752 0.791 2.187
F9 8.4 189.3 16.7 -0.706 2.473 1.992
H10 -16.4 20.1 -26.8 0.118 -3.231 -0.833
H11 0.1 33.3 47.5 -0.506 -3.248 -2.599
H12 -7.5 4.3 -1.5 -1.573 -2.946 -1.182
H13 -20.1 17.3 -18.0 0.162 -1.106 0.680
H14 -73.2 -30.1 19.7 -1.514 -0.851 0.313
H15 -43.4 26.6 -30.7 -1.341 1.370 -0.125
H16 -7.1 -8.3 1.6 0.909 2.582 0.082
H17 7.8 -1.9 -93.2 0.690 1.627 -1.279
H18 -46.3 -33.0 6.2 2.831 1.361 0.177
H19 4.6 -16.2 -9.3 2.075 -0.026 -0.298
H20 -14.3 3.9 -3.1 0.252 0.830 2.331

# C[Si](C)(C)/C=C\[C@H](C=O)CCl

Energy above the relaxed shape: 24.0 kcal/mol

atom Fx Fy Fz x y z
C1 8.7 44.4 89.5 -1.191 -1.007 -1.715
Si2 17.2 -27.9 -28.1 0.440 -0.174 -1.371
C3 -19.0 25.9 -44.1 0.292 1.634 -1.425
C4 6.8 42.3 10.5 1.692 -0.750 -2.726
C5 68.3 -52.4 -46.8 1.178 -0.679 0.241
C6 -34.7 29.0 84.8 0.710 -0.522 1.431
C7 31.7 -52.1 50.5 -0.567 0.324 1.739
C8 32.0 56.9 -53.4 -0.107 1.570 2.427
O9 -5.2 -15.1 5.9 -0.361 1.987 3.524
C10 -9.7 -21.9 3.0 -1.427 -0.416 2.738
Cl11 4.0 8.5 1.0 -2.164 -1.908 2.026
H12 9.7 1.5 -13.4 -1.956 -0.736 -0.951
H13 -31.1 28.5 -78.1 -1.506 -0.732 -2.625
H14 10.2 -70.9 2.8 -1.181 -2.022 -1.696
H15 -6.5 2.3 19.3 -0.457 2.103 -0.821
H16 18.8 9.1 11.4 1.236 2.103 -1.282
H17 5.0 -14.1 10.0 -0.007 2.004 -2.440
H18 2.4 -18.5 0.5 1.804 -1.811 -2.688
H19 -35.6 -13.8 -10.7 2.727 -0.282 -2.540
H20 11.4 -1.9 15.5 1.301 -0.479 -3.735
H21 -36.2 28.3 -1.9 2.134 -1.344 0.196
H22 -12.5 6.4 -26.0 1.217 -0.889 2.371
H23 -9.4 15.0 -22.1 -1.131 0.475 0.858
H24 -18.5 -21.2 25.6 0.565 2.220 1.709
H25 6.9 4.3 -8.5 -0.928 -0.755 3.649
H26 -14.6 7.6 2.7 -2.235 0.203 3.057